Conformers of C=C/C=C(\CF)C(=O)F (calculated, isolated molecules, atoms numbered as in the SMILES, hydrogens last, machine-learned potential, ±0.4 kJ/mol)

conformer	shape	relative energy (kJ/mol)
1	C1-C2-C3-C4 180°; C3-C4-C5-F6 0°; C3-C4-C7-O8 180°	0.00
2	C1-C2-C3-C4 -180°; C3-C4-C5-F6 -1°; C3-C4-C7-O8 0°	4.10
3	C1-C2-C3-C4 37°; C3-C4-C5-F6 -87°; C3-C4-C7-O8 -177°	6.66
4	C1-C2-C3-C4 38°; C3-C4-C5-F6 -90°; C3-C4-C7-O8 1°	10.40